Calculated positions (Å), relaxed molecules. Atoms in the order of the SMILES, hydrogens last

CCC[C@@H](CO)C(=O)O

Double bond: C7=O8

Angles: C1–C2–C3 112°, C2–C3–C4 113°, C3–C4–C5 113°, C3–C4–C7 109°, C5–C4–C7 110°, C4–C5–O6 113°, C4–C7–O8 125°, C4–C7–O9 113°, O8–C7–O9 122°

C4 [C@@H]: H17, C5, C7 clockwise seen from C3

atom x y z
C1 1.458 1.573 1.986
C2 0.468 0.513 1.522
C3 0.575 0.265 0.024
C4 -0.326 -0.880 -0.465
C5 -1.811 -0.631 -0.210
O6 -2.258 0.601 -0.732
C7 -0.093 -1.084 -1.938
O8 -0.829 -0.710 -2.820
O9 1.066 -1.717 -2.197
H10 1.369 1.758 3.054
H11 2.483 1.264 1.781
H12 1.285 2.515 1.466
H13 -0.545 0.833 1.769
H14 0.648 -0.422 2.059
H15 1.608 0.027 -0.231
H16 0.306 1.176 -0.513
H17 -0.028 -1.799 0.046
H18 -1.992 -0.599 0.862
H19 -2.390 -1.463 -0.621
H20 -2.139 0.542 -1.685
H21 1.143 -1.762 -3.159

O=C(/C=C/[C@@H]1CO1)CC(F)F

Double bonds: O1=C2, C3=C4

Angles: O1–C2–C3 123°, O1–C2–C8 121°, C3–C2–C8 116°, C2–C3–C4 121°, C3–C4–C5 123°, C4–C5–C6 121°, C4–C5–O7 117°, C6–C5–O7 59°, C5–C6–O7 59°, C5–O7–C6 62°, C2–C8–C9 112°, C8–C9–F10 109°, C8–C9–F11 110°, F10–C9–F11 107°

C3=C4 E: C2 and C5 on opposite sides

atom x y z
O1 -0.362 1.634 -1.281
C2 0.337 0.779 -0.780
C3 -0.220 -0.422 -0.113
C4 -1.540 -0.587 -0.005
C5 -2.163 -1.740 0.669
C6 -2.032 -1.924 2.122
O7 -1.281 -2.721 1.207
C8 1.848 0.867 -0.830
C9 2.329 2.237 -1.220
F10 3.671 2.198 -1.447
F11 2.127 3.100 -0.192
H12 0.460 -1.163 0.288
H13 -2.200 0.164 -0.426
H14 -3.048 -2.149 0.194
H15 -2.806 -2.451 2.663
H16 -1.450 -1.201 2.678
H17 2.209 0.139 -1.560
H18 2.282 0.599 0.134
H19 1.840 2.642 -2.101

C[S@@](=O)[C@H]1C[C@@H]1/C=C/[N+](=O)[O-]

Double bonds: S2=O3, C7=C8, N9=O10

Angles: C1–S2–O3 107°, C1–S2–C4 96°, O3–S2–C4 106°, S2–C4–C5 117°, S2–C4–C6 117°, C5–C4–C6 61°, C4–C5–C6 60°, C4–C6–C5 59°, C4–C6–C7 118°, C5–C6–C7 120°, C6–C7–C8 123°, C7–C8–N9 120°, C8–N9–O10 119°, C8–N9–O11 116°, O10–N9–O11 125°

C7=C8 E: C6 and N9 on opposite sides

atom x y z
C1 1.075 -0.798 2.526
S2 0.147 -2.103 1.718
O3 -1.274 -1.911 2.093
C4 0.307 -1.446 0.058
C5 -0.820 -1.711 -0.878
C6 -0.627 -0.320 -0.319
C7 -0.107 0.741 -1.181
C8 -0.441 2.022 -1.047
N9 0.122 3.024 -1.935
O10 0.914 2.677 -2.800
O11 -0.249 4.175 -1.742
H12 0.591 0.154 2.316
H13 1.054 -1.007 3.593
H14 2.101 -0.806 2.162
H15 1.320 -1.441 -0.320
H16 -0.578 -1.882 -1.916
H17 -1.669 -2.250 -0.484
H18 -1.333 -0.040 0.451
H19 0.587 0.479 -1.971
H20 -1.119 2.442 -0.324

C#C[C@@H](C=C)OC/C=C/OC(C)=O

Double bonds: C4=C5, C8=C9, C11=O13
Triple bond: C1#C2

Angles: C1–C2–C3 178°, C2–C3–C4 114°, C2–C3–O6 112°, C4–C3–O6 106°, C3–C4–C5 125°, C3–O6–C7 114°, O6–C7–C8 113°, C7–C8–C9 121°, C8–C9–O10 120°, C9–O10–C11 117°, O10–C11–C12 110°, O10–C11–O13 124°, C12–C11–O13 126°

C3 [C@@H]: H15, C4, O6 clockwise seen from C2
C8=C9 E: C7 and O10 on opposite sides

atom x y z
C1 -0.709 1.769 -2.618
C2 -0.164 0.741 -2.304
C3 0.499 -0.501 -1.881
C4 0.593 -1.534 -2.965
C5 0.055 -1.428 -4.177
O6 1.828 -0.265 -1.435
C7 1.908 0.577 -0.289
C8 1.291 -0.037 0.924
C9 0.255 0.530 1.533
O10 -0.287 -0.057 2.656
C11 -1.320 0.601 3.260
C12 -1.818 -0.191 4.428
O13 -1.752 1.652 2.880
H14 -1.191 2.672 -2.901
H15 -0.086 -0.917 -1.052
H16 1.146 -2.417 -2.677
H17 -0.492 -0.544 -4.473
H18 0.156 -2.227 -4.895
H19 1.446 1.546 -0.500
H20 2.976 0.729 -0.142
H21 1.701 -0.965 1.301
H22 -0.219 1.448 1.217
H23 -2.275 -1.111 4.066
H24 -0.988 -0.465 5.074
H25 -2.550 0.394 4.973